Conformers (calculated, gas phase, atoms numbered as in the SMILES, hydrogens last, ±0.4 kJ/mol):

C#Cc1noc([C@@](N)(CBr)c2nc(N)nnc2F)c1C

| conformer | shape | energy above the lowest (kJ/mol) |
| --- | --- | --- |
| 1 | O5-C6-C7-N8 132°; C6-C7-N8-H22 173°; C6-C7-C9-Br10 176°; C6-C7-C11-N12 107°; N12-C13-N14-H26 -165° | 0.0 |
| 2 | O5-C6-C7-N8 131°; C6-C7-N8-H22 173°; C6-C7-C9-Br10 177°; C6-C7-C11-N12 109°; N12-C13-N14-H26 166° | 0.0 |
| 3 | O5-C6-C7-N8 -3°; C6-C7-N8-H22 68°; C6-C7-C9-Br10 -60°; C6-C7-C11-N12 -116°; N12-C13-N14-H26 -21° | 0.5 |
| 4 | O5-C6-C7-N8 -119°; C6-C7-N8-H22 73°; C6-C7-C9-Br10 179°; C6-C7-C11-N12 129°; N12-C13-N14-H26 165° | 1.7 |
| 5 | O5-C6-C7-N8 172°; C6-C7-N8-H22 -50°; C6-C7-C9-Br10 -62°; C6-C7-C11-N12 -115°; N12-C13-N14-H26 -166° | 2.2 |

C#Cc1noc(CO[C@@H]2CCCN(C)C2)n1

| conformer | shape | energy above the lowest (kJ/mol) |
| --- | --- | --- |
| 1 | O5-C6-C7-O8 -43°; C6-C7-O8-C9 -83°; C7-O8-C9-C10 -163°; O8 on C9 equatorial; C14 on N13 equatorial | 0.0 |
| 2 | O5-C6-C7-O8 42°; C6-C7-O8-C9 84°; C7-O8-C9-C10 -71°; O8 on C9 equatorial; C14 on N13 equatorial | 0.0 |
| 3 | O5-C6-C7-O8 175°; C6-C7-O8-C9 77°; C7-O8-C9-C10 -149°; O8 on C9 equatorial; C14 on N13 equatorial | 0.7 |
| 4 | O5-C6-C7-O8 121°; C6-C7-O8-C9 84°; C7-O8-C9-C10 -151°; O8 on C9 equatorial; C14 on N13 equatorial | 2.3 |
| 5 | O5-C6-C7-O8 56°; C6-C7-O8-C9 -170°; C7-O8-C9-C10 -70°; O8 on C9 equatorial; C14 on N13 equatorial | 2.4 |

C#Cc1noc(N(N)/C=N/O)n1

| conformer | shape | energy above the lowest (kJ/mol) |
| --- | --- | --- |
| 1 | O5-C6-N7-N8 0°; C6-N7-N8-H14 122°; C6-N7-C9-N10 -179°; C9-N10-O11-H17 -180° | 0.0 |
| 2 | O5-C6-N7-N8 175°; C6-N7-N8-H14 8°; C6-N7-C9-N10 -174°; C9-N10-O11-H17 178°; hydrogen bond N8-H···N12 2.23 Å | 12.1 |
| 3 | O5-C6-N7-N8 179°; C6-N7-N8-H14 -57°; C6-N7-C9-N10 0°; C9-N10-O11-H17 180° | 12.6 |

C#Cc1noc(N(N)/C=N\O)n1

| conformer | shape | energy above the lowest (kJ/mol) |
| --- | --- | --- |
| 1 | O5-C6-N7-N8 -6°; C6-N7-N8-H14 -109°; C6-N7-C9-N10 -163°; C9-N10-O11-H17 177°; hydrogen bond N8-H···O11 2.15 Å | 0.0 |
| 2 | O5-C6-N7-N8 160°; C6-N7-N8-H14 78°; C6-N7-C9-N10 -52°; C9-N10-O11-H17 180° | 4.9 |
| 3 | O5-C6-N7-N8 -179°; C6-N7-N8-H14 59°; C6-N7-C9-N10 177°; C9-N10-O11-H17 4° | 6.5 |

C#Cc1noc(N[C@@]2(NC)CS[C@@H](N)O2)n1

| conformer | shape | energy above the lowest (kJ/mol) |
| --- | --- | --- |
| 1 | O5-C6-N7-C8 -171°; C6-N7-C8-N9 -61°; N7-C8-N9-C10 -50°; S12-C13-N14-H26 62° | 0.0 |
| 2 | O5-C6-N7-C8 -171°; C6-N7-C8-N9 -60°; N7-C8-N9-C10 -52°; S12-C13-N14-H26 -36°; hydrogen bond N7-H···N14 2.06 Å | 2.5 |
| 3 | O5-C6-N7-C8 172°; C6-N7-C8-N9 -53°; N7-C8-N9-C10 -51°; S12-C13-N14-H26 -86° | 6.0 |
| 4 | O5-C6-N7-C8 154°; C6-N7-C8-N9 60°; N7-C8-N9-C10 53°; S12-C13-N14-H26 61° | 6.3 |
| 5 | O5-C6-N7-C8 -40°; C6-N7-C8-N9 71°; N7-C8-N9-C10 48°; S12-C13-N14-H26 61° | 8.9 |

C#Cc1noc(N[C@@]2(NC)CS[C@H](N)O2)n1

| conformer | shape | energy above the lowest (kJ/mol) |
| --- | --- | --- |
| 1 | O5-C6-N7-C8 175°; C6-N7-C8-N9 178°; N7-C8-N9-C10 -75°; S12-C13-N14-H26 172° | 0.0 |
| 2 | O5-C6-N7-C8 -14°; C6-N7-C8-N9 -51°; N7-C8-N9-C10 -49°; S12-C13-N14-H26 -60° | 4.8 |
| 3 | O5-C6-N7-C8 -9°; C6-N7-C8-N9 178°; N7-C8-N9-C10 -74°; S12-C13-N14-H26 172° | 5.0 |
| 4 | O5-C6-N7-C8 -32°; C6-N7-C8-N9 66°; N7-C8-N9-C10 52°; S12-C13-N14-H26 174° | 6.5 |
| 5 | O5-C6-N7-C8 157°; C6-N7-C8-N9 59°; N7-C8-N9-C10 -169°; S12-C13-N14-H26 76°; hydrogen bond N9-H···N16 2.12 Å | 8.1 |